Calculated positions (Å) and forces (eV/Å, ±0.009), distorted molecules. Atoms in the order of the SMILES, hydrogens last

# C=CC/C=C/C(=C)N

Energy above the relaxed shape: 1.02 eV

atom  x (Å)  y (Å)  z (Å)  Fx (eV/Å)  Fy (eV/Å)  Fz (eV/Å)
C1    3.67   -0.29  0.29   -0.01      0.01       0.00
C2    2.48   0.20   0.64   0.01       -0.02      -0.01
C3    1.29   -0.64  1.00   -0.01      -0.01      0.01
C4    0.16   -0.43  0.04   -0.04      0.02       0.06
C5    -1.04  0.05   0.39   0.02       0.12       0.97
C6    -2.16  0.28   -0.52  1.06       0.20       2.99
C7    -3.38  0.60   -0.04  -0.03      0.00       -0.46
N8    -1.76  0.03   -1.77  -7.06      0.24       -5.62
H9    3.85   -1.35  0.27   0.00       -0.01      0.00
H10   4.49   0.36   0.03   0.01       0.01       0.00
H11   2.33   1.28   0.65   0.00       0.01       0.00
H12   0.95   -0.39  2.01   0.00       0.00       0.01
H13   1.59   -1.69  1.00   0.00       0.00       0.00
H14   0.35   -0.70  -0.99  0.03       -0.02      0.04
H15   -1.24  0.29   1.43   0.10       -0.01      0.09
H16   -3.54  0.65   1.03   0.07       0.00       -0.03
H17   -4.22  0.78   -0.69  -0.02      -0.02      -0.03
H18   -1.02  0.46   -2.18  2.74       1.38       -0.32
H19   -2.65  0.44   -2.47  3.13       -1.91      2.29

Bond to hydrogen, length, relaxed length, force on H away from its neighbour:
C1–H9 1.08 1.08 0.01
C1–H10 1.08 1.08 0.01
C2–H11 1.09 1.09 0.01
C3–H12 1.09 1.09 0.01
C3–H13 1.09 1.09 0.00
C4–H14 1.08 1.08 -0.03
C5–H15 1.09 1.09 0.07
C7–H16 1.08 1.08 -0.04
C7–H17 1.08 1.08 0.03
N8–H18 0.95 1.01 2.90
N8–H19 1.20 1.01 -4.29

# Clc1ccc(/C=C\OC[C@H]2CO2)cc1

Energy above the relaxed shape: 0.30 eV

atom  x (Å)  y (Å)  z (Å)  Fx (eV/Å)  Fy (eV/Å)  Fz (eV/Å)
Cl1   1.50   0.63   5.71   -0.15      0.04       0.11
C2    1.41   0.51   3.99   0.51       0.11       -0.56
C3    2.63   0.41   3.27   -1.86      -0.20      0.34
C4    2.56   0.27   1.92   -0.05      -0.22      -1.61
C5    1.32   0.26   1.20   2.47       0.13       -0.31
C6    1.39   0.18   -0.26  0.26       -0.37      1.08
C7    0.38   0.17   -1.12  0.49       -0.02      -1.82
O8    -0.90  0.31   -0.81  -1.62      0.10       1.14
C9    -1.83  0.33   -1.87  1.18       0.82       -1.13
C10   -1.94  -0.98  -2.56  -0.70      -1.64      0.39
C11   -2.39  -1.06  -3.96  -0.48      -1.36      0.62
O12   -1.04  -1.26  -3.60  0.67       0.27       -0.34
C13   0.18   0.38   1.94   -1.36      0.48       0.72
C14   0.19   0.53   3.32   1.17       -0.28      0.35
H15   3.54   0.37   3.79   1.02       0.07       0.56
H16   3.50   0.16   1.33   -0.63      0.13       0.40
H17   2.36   0.02   -0.70  0.10       0.11       0.02
H18   0.57   0.07   -2.18  0.14       -0.02      0.09
H19   -2.79  0.59   -1.47  -0.35      0.30       0.44
H20   -1.50  1.09   -2.61  -0.43      -0.42      0.46
H21   -2.12  -1.84  -1.86  0.10       0.72       -0.75
H22   -2.64  -0.15  -4.45  0.07       0.53       -0.45
H23   -2.89  -1.98  -4.34  0.30       0.83       0.45
H24   -0.77  0.43   1.44   -0.38      -0.12      -0.22
H25   -0.70  0.63   3.91   -0.46      0.04       0.03

Bond to hydrogen, length, relaxed length, force on H away from its neighbour:
C3–H15 1.05 1.08 1.16
C4–H16 1.12 1.08 -0.76
C6–H17 1.08 1.08 0.07
C7–H18 1.08 1.08 -0.06
C9–H19 1.07 1.09 0.55
C9–H20 1.11 1.10 -0.72
C10–H21 1.12 1.08 -1.03
C11–H22 1.06 1.08 0.64
C11–H23 1.11 1.09 -0.97
C13–H24 1.07 1.09 0.43
C14–H25 1.07 1.08 0.40